**Computed tautomers (isolated molecules, 298.15 K, from a machine-learned potential, ±1.9 kJ/mol)**

tautomer A: tautomer B | ΔH (A to B) (kJ/mol) | ΔG (A to B) (kJ/mol)
- C=CC(N)C(O)=NCSC: C=CC(N)C(=O)NCSC | -64.1 | -62.7
- C=CC(N)=C(O)NCSC: C=CC(N)C(=O)NCSC | -75.2 | -76.1
- C=CC(=N)C(O)NCSC: C=CC(N)C(=O)NCSC | -84.8 | -84.3